Calculated acidities (gas phase, 298.15 K, ±2 kJ/mol):

C#Cc1coc(Br)n1

ion formed,atom,deprotonation enthalpy (kJ/mol)
[C-]#Cc1coc(Br)n1,C,1528.1

C#Cc1coc(C(C)(C)C)n1

ion formed,atom,deprotonation enthalpy (kJ/mol)
[C-]#Cc1coc(C(C)(C)C)n1,C,1552.8

C#Cc1coc(C(C)C)n1

ion formed,atom,deprotonation enthalpy (kJ/mol)
[C-]#Cc1coc(C(C)C)n1,C,1553.8

C#Cc1coc(C(F)(F)F)n1

ion formed,atom,deprotonation enthalpy (kJ/mol)
[C-]#Cc1coc(C(F)(F)F)n1,C,1516.8

C#Cc1coc(C=O)n1

ion formed,atom,deprotonation enthalpy (kJ/mol)
[C-]#Cc1coc(C=O)n1,C,1516.0